**Heats of reaction (computed, gas phase, 298.15 K, ±3 kJ/mol)**

| reaction | type | ΔH (kJ/mol) | ΔG (kJ/mol) | log10 K |
| --- | --- | --- | --- | --- |
| C1CNC2SCNC2C1 + ClCl (chlorine) -> ClC12NCCCC1NCS2 + Cl (hydrogen chloride) | chlorination of a saturated carbon | -113 | -112 | 19.7 |
| C1CNC2SCNC2C1 + OO (hydrogen peroxide) -> O=S1CNC2CCCNC21 + O (water) | oxidation of the sulfur atom with hydrogen peroxide | -216 | -210 | 36.9 |